# Computed enthalpies of isomers (gas phase, 298.15 K, ±0.2 kcal/mol)

## C9H12NOP

isomer: enthalpy above the lowest of these (kcal/mol)
- C=C/C=C(\CC#N)C(=O)P(C)C: 0.0
- C=C/C=C(/CC#N)C(=O)P(C)C: 2.1

## C11H17NO

- CC#C[C@H]1C[C@@H](N)CC[C@@H]1C(C)=O: 0.0
- CC#C[C@H]1C[C@H](N)CC[C@H]1C(C)=O: 0.4
- CC#C[C@H]1C[C@H](N)CC[C@@H]1C(C)=O: 0.8
- CC#C[C@H]1C[C@@H](N)CC[C@H]1C(C)=O: 2.1

## C5H9NO

- C=C(C)/C(C)=N/O: 0.0
- C=C(C)/C(C)=N\O: 4.1